# Calculated isomers of C6H6F3NO3 (isolated molecules, 298.15 K, ±1 kJ/mol)

isomer: relative enthalpy (kJ/mol)
COC(=O)[C@@H]1C(=O)N[C@H]1C(F)(F)F: 0.0
COC(=O)[C@@H]1C(=O)N[C@@H]1C(F)(F)F: 18.0